Bonds broken and formed (calculated, gas phase, 298.15 K, bond dissociation enthalpies in kcal/mol, machine-learned potential, ±0.5 kcal/mol):

CC(=O)COCBr + C (methane) → CCC(C)=O (2-butanone) + OCBr
Broken: C-O in CC(=O)COCBr 78.5, C-H in C (methane) 104.7
Formed: C-C in CCC(C)=O (2-butanone) 84.6, O-H in OCBr 105.0
ΔH = 183.2 - 189.6 = -6.4 kcal/mol

N#CCC(=O)NCCl + F (hydrogen fluoride) → FCCl + N#CCC(N)=O
Broken: C-N in N#CCC(=O)NCCl 97.2, F-H in F (hydrogen fluoride) 136.3
Formed: C-F in FCCl 109.7, N-H in N#CCC(N)=O 115.4
ΔH = 233.5 - 225.1 = 8.4 kcal/mol